Proton affinities, calculated (isolated molecules, 298.15 K, from a machine-learned potential, ±0.5 kcal/mol)

O=CC=CC(O)F:

ion formed: atom; proton affinity (kcal/mol)
- OC(F)C=CC=[OH+]: O; 194.6

O=[N+]([O-])COCOCS:

- O=[N+]([O-])COC[OH+]CS: O; 192.5
- O=[N+]([O-])COCOC[SH2+]: S; 188.4
- O=[N+]([O-])C[OH+]COCS: O; 183.1

N#CC(N)CC1CO1:

- N#CC([NH3+])CC1CO1: N; 210.8
- [NH+]#CC(N)CC1CO1: N; 194.1

O=C(O)C(S)C(=O)O:

- O=C(O)C(S)C(O)=[OH+]: O; 196.5
- O=C(O)C([SH2+])C(=O)O: S; 186.4

CC1CC(CN)OC1=O:

- CC1CC(C[NH3+])OC1=O: N; 216.6
- CC1CC(CN)OC1=[OH+]: O; 208.2

CC(=O)CCCCCN:

- CC(=O)CCCCC[NH3+]: N; 236.7